Distorted molecules, calculated positions (Å) and forces (kcal/mol/Å, ±0.2). Atoms in the order of the SMILES, hydrogens last

# NCCC(=O)O/N=C\OC(F)(F)F

Energy above the relaxed shape: 26.8 kcal/mol

atom x y z Fx Fy Fz
N1 2.102 1.873 -2.437 46.0 72.2 30.5
C2 1.699 0.603 -2.722 -79.0 -64.9 -42.9
C3 0.546 0.165 -1.834 -10.9 28.0 44.2
C4 0.976 0.064 -0.358 -82.0 -2.2 -64.5
O5 2.042 0.238 0.017 118.3 17.9 42.2
O6 -0.063 -0.260 0.433 -26.2 -5.9 20.8
N7 0.285 -0.321 1.819 -0.7 0.2 -30.6
C8 -0.737 -0.620 2.479 -60.2 -8.5 -32.6
O9 -2.059 -0.830 1.952 62.1 9.2 -19.6
C10 -2.998 -1.202 2.828 -39.9 152.1 -34.3
F11 -2.697 -2.164 3.507 16.4 -121.3 58.9
F12 -4.139 -1.278 2.141 11.9 -19.7 11.8
F13 -3.194 -0.166 3.743 -0.1 -11.2 -13.5
H14 2.668 1.825 -1.591 -8.5 6.5 1.6
H15 2.748 2.292 -3.099 -8.5 -7.2 -6.8
H16 2.386 -0.195 -2.640 32.8 -17.7 -4.1
H17 1.207 0.534 -3.727 19.7 4.8 10.3
H18 -0.316 0.845 -1.889 8.1 1.1 0.3
H19 0.147 -0.784 -2.051 -6.4 -31.0 -16.8
H20 -0.679 -0.733 3.502 7.1 -2.3 44.9

# C[Si](C)(C)NC(=S)NBr

Energy above the relaxed shape: 103.5 kcal/mol

atom x y z Fx Fy Fz
C1 -0.818 -1.879 1.074 -88.3 45.6 -72.7
Si2 0.146 -0.288 0.613 -3.5 -29.0 -17.4
C3 1.987 -0.710 0.480 -97.6 -87.5 -48.3
C4 -0.227 0.854 1.958 81.6 73.9 -7.8
N5 -0.514 0.176 -1.069 272.3 174.2 157.1
C6 0.000 1.377 -1.665 -113.5 -103.9 4.3
S7 1.114 2.459 -1.154 -7.0 -11.1 -9.5
N8 -0.963 1.510 -2.704 131.9 187.2 -47.3
Br9 -1.635 0.209 -3.626 -29.1 -60.8 -41.4
H10 -0.493 -2.453 1.874 9.2 -17.6 38.7
H11 -2.083 -1.677 1.074 81.8 -7.8 13.8
H12 -0.795 -2.502 0.183 7.0 -11.1 -3.1
H13 1.867 -1.546 -0.391 22.5 44.5 43.7
H14 2.512 0.106 0.220 49.4 56.7 -24.8
H15 2.272 -1.168 1.380 15.9 -14.5 24.7
H16 0.170 0.486 2.912 -4.1 -1.2 -5.3
H17 -1.235 1.129 2.049 -30.1 12.1 3.7
H18 0.479 1.856 1.693 -48.7 -53.7 20.3
H19 -1.138 -0.407 -1.200 -183.5 -136.8 -78.9
H20 -0.324 2.279 -3.425 -66.4 -59.1 50.2